Computed reaction enthalpies from bond strengths (gas phase, 298.15 K, bond dissociation enthalpies in kcal/mol, ±0.5 kcal/mol)

N#Cc1cc(CN)ccn1 + N -> NCN + N#Cc1ccccn1: ΔH 9.1 kcal/mol
  broken: C-C in N#Cc1cc(CN)ccn1 96.7, N-H in N 107.2
  formed: C-N in NCN 81.9, C-H in N#Cc1ccccn1 112.9